**Computed conformers (gas phase, atoms numbered as in the SMILES, hydrogens last, ±0.4 kJ/mol)**

O=[N+]([O-])c1ccc([C@H]2C=CCC[C@@H]2[N+](=O)[O-])cc1:

| conformer | shape | ΔE (kJ/mol) |
| --- | --- | --- |
| 1 | O1-N2-C4-C5 -1°; C6-C7-C8-C9 -42°; C12-C13-N14-O15 -73° | 0.00 |
| 2 | O1-N2-C4-C5 1°; C6-C7-C8-C9 -28°; C12-C13-N14-O15 -170° | 5.38 |
| 3 | O1-N2-C4-C5 179°; C6-C7-C8-C9 137°; C12-C13-N14-O15 -61° | 21.69 |

O=[N+]([O-])c1ccc([C@H]2CCC=C[C@H]2Br)cc1:

| conformer | shape | ΔE (kJ/mol) |
| --- | --- | --- |
| 1 | O1-N2-C4-C5 1°; C6-C7-C8-C9 -24° | 0.00 |
| 2 | O1-N2-C4-C5 -178°; C6-C7-C8-C9 -88° | 9.32 |

O=[N+]([O-])c1ccc([C@H]2CCC=C[C@@H]2Br)cc1:

| conformer | shape | ΔE (kJ/mol) |
| --- | --- | --- |
| 1 | O1-N2-C4-C5 0°; C6-C7-C8-C9 -58° | 0.00 |
| 2 | O1-N2-C4-C5 0°; C6-C7-C8-C9 80° | 1.57 |

O=[N+]([O-])c1ccc([C@H]2CCC=C[C@H]2Cl)cc1:

| conformer | shape | ΔE (kJ/mol) |
| --- | --- | --- |
| 1 | O1-N2-C4-C5 -1°; C6-C7-C8-C9 152° | 0.00 |
| 2 | O1-N2-C4-C5 -180°; C6-C7-C8-C9 90° | 7.89 |

O=[N+]([O-])c1ccc([C@H]2CCC=C[C@@H]2Cl)cc1:

| conformer | shape | ΔE (kJ/mol) |
| --- | --- | --- |
| 1 | O1-N2-C4-C5 180°; C6-C7-C8-C9 -56° | 0.00 |
| 2 | O1-N2-C4-C5 0°; C6-C7-C8-C9 -99° | 2.50 |

OB(O)[C@H]1C=CCC[C@H]1CF:

| conformer | shape | ΔE (kJ/mol) |
| --- | --- | --- |
| 1 | H12-O1-B2-O3 0°; O1-B2-O3-H13 -178°; O1-B2-C4-C5 156°; C8-C9-C10-F11 -66° | 0.00 |
| 2 | H12-O1-B2-O3 -179°; O1-B2-O3-H13 -177°; O1-B2-C4-C5 -21°; C8-C9-C10-F11 172° | 0.80 |
| 3 | H12-O1-B2-O3 -5°; O1-B2-O3-H13 -175°; O1-B2-C4-C5 141°; C8-C9-C10-F11 54° | 2.59 |